Bond lengths and angles (computed, isolated molecules, atoms numbered as in the SMILES, hydrogens last)

O=C(COC(F)(F)F)/N=C\c1ccccc1:

bond: length (Å)
O1=C2: 1.208
C2-C3: 1.522
C3-O4: 1.429
O4-C5: 1.339
C5-F6: 1.338
C5-F7: 1.319
C5-F8: 1.337
C2-N9: 1.382
N9=C10: 1.272
C10-C11: 1.471
C11:C12: 1.397
C12:C13: 1.388
C13:C14: 1.391
C14:C15: 1.391
C15:C16: 1.389
C16:C11: 1.398
C3-H17: 1.089
C3-H18: 1.088
C10-H19: 1.088
C12-H20: 1.082
C13-H21: 1.080
C14-H22: 1.081
C15-H23: 1.080
C16-H24: 1.081

angle: value (degrees)
O1-C2-C3: 118.9
O1-C2-N9: 124.5
C3-C2-N9: 116.2
C2-C3-O4: 111.0
C3-O4-C5: 115.0
O4-C5-F6: 112.5
O4-C5-F7: 108.2
O4-C5-F8: 112.5
F6-C5-F7: 108.3
F6-C5-F8: 106.6
F7-C5-F8: 108.6
C2-N9-C10: 125.6
N9-C10-C11: 128.0
C10-C11-C12: 117.6

O=C(COc1ccccc1)/N=C/F:

bond: length (Å)
O1=C2: 1.204
C2-C3: 1.521
C3-O4: 1.408
O4-C5: 1.367
C5:C6: 1.395
C6:C7: 1.385
C7:C8: 1.395
C8:C9: 1.386
C9:C10: 1.396
C2-N11: 1.402
N11=C12: 1.247
C12-F13: 1.324
C10:C5: 1.392
C3-H14: 1.090
C3-H15: 1.088
C6-H16: 1.080
C7-H17: 1.081
C8-H18: 1.080
C9-H19: 1.081
C10-H20: 1.080
C12-H21: 1.085

angle: value (degrees)
O1-C2-C3: 122.4
O1-C2-N11: 123.4
C3-C2-N11: 114.0
C2-C3-O4: 113.1
C3-O4-C5: 116.6
O4-C5-C6: 115.4
O4-C5-C10: 124.3
C6-C5-C10: 120.3
C5-C6-C7: 119.8
C6-C7-C8: 120.5
C7-C8-C9: 119.3
C8-C9-C10: 120.9
C9-C10-C5: 119.1
C2-N11-C12: 120.0

O=C(CS)/N=C/c1cccs1:

bond: length (Å)
O1=C2: 1.209
C2-C3: 1.506
C3-S4: 1.814
C2-N5: 1.417
N5=C6: 1.281
C6-C7: 1.440
C7:C8: 1.376
C8:C9: 1.414
C9:C10: 1.370
C10:S11: 1.707
S11:C7: 1.720
C3-H12: 1.088
C3-H13: 1.086
S4-H14: 1.338
C6-H15: 1.092
C8-H16: 1.080
C9-H17: 1.078
C10-H18: 1.077

angle: value (degrees)
O1-C2-C3: 123.3
O1-C2-N5: 123.8
C3-C2-N5: 112.8
C2-C3-S4: 111.7
C2-N5-C6: 115.4
N5-C6-C7: 122.0
C6-C7-C8: 126.6
C6-C7-S11: 121.9
C8-C7-S11: 111.5
C7-C8-C9: 112.6
C8-C9-C10: 111.9
C9-C10-S11: 112.6
C10-S11-C7: 91.4

O=C(C[N+](=O)[O-])/N=C/C1CC1:

bond: length (Å)
O1=C2: 1.206
C2-C3: 1.518
C3-N4: 1.490
N4=O5: 1.218
N4-O6: 1.223
C2-N7: 1.395
N7=C8: 1.276
C8-C9: 1.456
C9-C10: 1.516
C10-C11: 1.487
C11-C9: 1.516
C3-H12: 1.085
C3-H13: 1.085
C8-H14: 1.095
C9-H15: 1.079
C10-H16: 1.080
C10-H17: 1.078
C11-H18: 1.078
C11-H19: 1.080

angle: value (degrees)
O1-C2-C3: 121.0
O1-C2-N7: 125.1
C3-C2-N7: 113.6
C2-C3-N4: 110.7
C3-N4-O5: 118.2
C3-N4-O6: 116.0
O5-N4-O6: 125.8
C2-N7-C8: 117.2
N7-C8-C9: 122.5
C8-C9-C10: 117.3
C8-C9-C11: 117.0
C10-C9-C11: 58.7
C9-C10-C11: 60.6
C10-C11-C9: 60.6

O=C(C[N+](=O)[O-])/N=C\C1CC1:

bond: length (Å)
O1=C2: 1.207
C2-C3: 1.522
C3-N4: 1.489
N4=O5: 1.224
N4-O6: 1.217
C2-N7: 1.388
N7=C8: 1.274
C8-C9: 1.461
C9-C10: 1.515
C10-C11: 1.487
C11-C9: 1.515
C3-H12: 1.085
C3-H13: 1.085
C8-H14: 1.090
C9-H15: 1.079
C10-H16: 1.080
C10-H17: 1.078
C11-H18: 1.078
C11-H19: 1.080

angle: value (degrees)
O1-C2-C3: 120.5
O1-C2-N7: 125.2
C3-C2-N7: 113.7
C2-C3-N4: 110.8
C3-N4-O5: 115.9
C3-N4-O6: 118.5
O5-N4-O6: 125.7
C2-N7-C8: 122.3
N7-C8-C9: 127.7
C8-C9-C10: 116.8
C8-C9-C11: 116.7
C10-C9-C11: 58.8
C9-C10-C11: 60.6
C10-C11-C9: 60.6

O=C(C[SiH3])/N=C/C1CC1:

bond: length (Å)
O1=C2: 1.211
C2-C3: 1.495
C3-Si4: 1.885
C2-N5: 1.420
N5=C6: 1.275
C6-C7: 1.459
C7-C8: 1.515
C8-C9: 1.489
C9-C7: 1.514
C3-H10: 1.089
C3-H11: 1.091
Si4-H12: 1.474
Si4-H13: 1.475
Si4-H14: 1.473
C6-H15: 1.096
C7-H16: 1.079
C8-H17: 1.079
C8-H18: 1.078
C9-H19: 1.080
C9-H20: 1.078

angle: value (degrees)
O1-C2-C3: 123.8
O1-C2-N5: 123.0
C3-C2-N5: 113.1
C2-C3-Si4: 111.5
C2-N5-C6: 115.4
N5-C6-C7: 122.3
C6-C7-C8: 117.2
C6-C7-C9: 117.8
C8-C7-C9: 58.9
C7-C8-C9: 60.5
C8-C9-C7: 60.6